## Isomers, calculated (isolated molecules, 298.15 K)

### C12H13NSi (±3 kJ/mol)

| isomer | ΔH relative to the lowest isomer listed (kJ/mol) |
| --- | --- |
| [SiH3]Cc1cccc(-c2ccncc2)c1 | 0.0 |
| [SiH3][C@H](c1ccccc1)c1ccncc1 | 21.8 |

### C12H18ClF3N3O2PS (±1.4 kJ/mol)

| isomer | ΔH relative to the lowest isomer listed (kJ/mol) |
| --- | --- |
| CP(C)n1ccc([C@](C)(COC(F)(F)F)N[C@H]2OC[C@H](Cl)S2)n1 | 0.0 |
| CP(C)n1ccc([C@](C)(COC(F)(F)F)N[C@H]2OC[C@@H](Cl)S2)n1 | 7.4 |
| CP(C)n1ccc([C@](C)(COC(F)(F)F)N[C@@H]2OC[C@H](Cl)S2)n1 | 8.1 |
| CP(C)n1ccc([C@](C)(COC(F)(F)F)N[C@@H]2OC[C@@H](Cl)S2)n1 | 11.7 |

### C11H19N4O2P (±3 kJ/mol)

| isomer | ΔH relative to the lowest isomer listed (kJ/mol) |
| --- | --- |
| CP(C)[C@@H]1C[C@@](CCO)(C(=O)Nc2cn[nH]n2)C1 | 0.0 |
| CN1CN[C@H](P(C)C)[C@H](O)[C@@H]1/C=N/c1ccno1 | 130.8 |
| C[C@H]1C[C@@H](P(C)C)N[C@@H]1/C(Cc1ncon1)=N/O | 148.1 |

### C13H16O (±1 kJ/mol)

| isomer | ΔH relative to the lowest isomer listed (kJ/mol) |
| --- | --- |
| CCCC(=O)/C=C/Cc1ccccc1 | 0.0 |
| CCCC(=O)/C=C\Cc1ccccc1 | 7.6 |

### C11H8F6O (±1.2 kJ/mol)

| isomer | ΔH relative to the lowest isomer listed (kJ/mol) |
| --- | --- |
| FC(F)(F)O[C@H]1C[C@@H]1c1ccc(C(F)(F)F)cc1 | 0.0 |
| FC(F)(F)O[C@H]1C[C@H]1c1ccc(C(F)(F)F)cc1 | 5.2 |

### C21H36N2Si (±1.4 kJ/mol)

| isomer | ΔH relative to the lowest isomer listed (kJ/mol) |
| --- | --- |
| CN(c1ccccc1[Si](C)(C)C)[C@H]1CCC[C@H]2CC[C@](C)(CN)[C@@H]21 | 0.0 |
| CN(c1ccccc1[Si](C)(C)C)[C@H]1CCC[C@H]2CC[C@@](C)(CN)[C@@H]21 | 3.1 |
| CN(c1ccccc1[Si](C)(C)C)[C@H]1CCC[C@H]2CC[C@](C)(CN)[C@H]21 | 21.5 |
| CN(c1ccccc1[Si](C)(C)C)[C@H]1CCC[C@@H]2CC[C@](C)(CN)[C@H]21 | 29.7 |

### C7H10O2 (±0.8 kJ/mol)

| isomer | ΔH relative to the lowest isomer listed (kJ/mol) |
| --- | --- |
| CC#CC/C(O)=C/CO | 0.0 |
| CC#CC/C(O)=C\CO | 16.6 |

### C4H6F2OS (±1.5 kJ/mol)

| isomer | ΔH relative to the lowest isomer listed (kJ/mol) |
| --- | --- |
| O=CCSCC(F)F | 0.0 |
| FC(F)O[C@H]1CCS1 | 25.5 |